**Bond lengths and angles, computed (gas phase, atoms numbered as in the SMILES, hydrogens last)**

**CO/N=C\C=C\SC**

bond	length (Å)
C1-O2	1.418
O2-N3	1.396
N3=C4	1.285
C4-C5	1.448
C5=C6	1.345
C6-S7	1.729
S7-C8	1.794

angle	value (degrees)
C1-O2-N3	107.9
O2-N3-C4	111.4
N3-C4-C5	127.2
C4-C5-C6	120.2
C5-C6-S7	128.2
C6-S7-C8	101.7

**CN(CO[C@H]1C[C@H]2NNCCC[C@@H]2N1)c1cnsn1**

bond	length (Å)
C1-N2	1.454
N2-C3	1.423
C3-O4	1.420
O4-C5	1.414
C5-C6	1.536
C6-C7	1.524
C7-N8	1.447
N8-N9	1.426
N9-C10	1.463
C10-C11	1.531
C11-C12	1.533
C12-C13	1.515
C13-N14	1.467
N2-C15	1.378
C15:C16	1.436
C16:N17	1.314
N17:S18	1.630
S18:N19	1.634
N14-C5	1.462
N19:C15	1.321
C13-C7	1.538

angle	value (degrees)
C1-N2-C3	116.9
C1-N2-C15	116.3
C3-N2-C15	117.7
N2-C3-O4	110.0
C3-O4-C5	112.7
O4-C5-C6	107.1
O4-C5-N14	110.9
C6-C5-N14	107.6
C5-C6-C7	104.1
C6-C7-N8	112.6
C6-C7-C13	102.2
N8-C7-C13	117.7
C7-N8-N9	110.3
N8-N9-C10	114.1

**CN(CO[C@H]1C[C@@H]2NNCCC[C@H]2N1)c1cnsn1**

bond	length (Å)
C1-N2	1.454
N2-C3	1.424
C3-O4	1.418
O4-C5	1.419
C5-C6	1.517
C6-C7	1.524
C7-N8	1.458
N8-N9	1.428
N9-C10	1.463
C10-C11	1.530
C11-C12	1.525
C12-C13	1.521
C13-N14	1.478
N2-C15	1.378
C15:C16	1.436
C16:N17	1.314
N17:S18	1.631
S18:N19	1.634
N14-C5	1.451
N19:C15	1.321
C13-C7	1.534

angle	value (degrees)
C1-N2-C3	116.4
C1-N2-C15	116.3
C3-N2-C15	117.5
N2-C3-O4	110.1
C3-O4-C5	112.9
O4-C5-C6	106.6
O4-C5-N14	110.9
C6-C5-N14	105.9
C5-C6-C7	101.8
C6-C7-N8	111.2
C6-C7-C13	103.8
N8-C7-C13	112.4
C7-N8-N9	116.9
N8-N9-C10	118.1

**C[C@H]1CC[C@]2([C@H](Br)C(=O)Oc3ccn[nH]3)CNCN[C@@H]2CCN1**

bond	length (Å)
C1-C2	1.522
C2-C3	1.533
C3-C4	1.531
C4-C5	1.533
C5-C6	1.552
C6-Br7	1.952
C6-C8	1.516
C8=O9	1.203
C8-O10	1.350
O10-C11	1.364
C11:C12	1.374
C12:C13	1.408
C13:N14	1.328
N14:N15	1.349
C5-C16	1.542
C16-N17	1.452
N17-C18	1.443
C18-N19	1.463
N19-C20	1.466
C20-C21	1.542
C21-C22	1.542
C22-N23	1.456
N23-C2	1.461
C20-C5	1.552
N15:C11	1.347

angle	value (degrees)
C1-C2-C3	110.2
C1-C2-N23	110.1
C3-C2-N23	114.8
C2-C3-C4	113.0
C3-C4-C5	115.3
C4-C5-C6	107.2
C4-C5-C16	107.3
C4-C5-C20	112.2
C6-C5-C16	114.8
C6-C5-C20	106.7
C16-C5-C20	108.8
C5-C6-Br7	113.3
C5-C6-C8	117.6
Br7-C6-C8	109.4

**C[C@H]1CC[C@]2([C@@H](Br)C(=O)Oc3ccn[nH]3)CNCN[C@H]2CCN1**

bond	length (Å)
C1-C2	1.530
C2-C3	1.532
C3-C4	1.540
C4-C5	1.541
C5-C6	1.541
C6-Br7	1.966
C6-C8	1.510
C8=O9	1.202
C8-O10	1.352
O10-C11	1.367
C11:C12	1.373
C12:C13	1.408
C13:N14	1.328
N14:N15	1.348
C5-C16	1.555
C16-N17	1.452
N17-C18	1.443
C18-N19	1.460
N19-C20	1.467
C20-C21	1.524
C21-C22	1.526
C22-N23	1.464
N23-C2	1.466
C20-C5	1.554
N15:C11	1.348

angle	value (degrees)
C1-C2-C3	111.8
C1-C2-N23	114.4
C3-C2-N23	112.9
C2-C3-C4	117.3
C3-C4-C5	116.5
C4-C5-C6	113.3
C4-C5-C16	106.6
C4-C5-C20	114.5
C6-C5-C16	107.3
C6-C5-C20	109.4
C16-C5-C20	105.2
C5-C6-Br7	113.1
C5-C6-C8	120.5
Br7-C6-C8	104.2

**C[C@H]1CC[C@@]2([C@H](Br)C(=O)Oc3ccn[nH]3)CNCN[C@@H]2CCN1**

bond	length (Å)
C1-C2	1.526
C2-C3	1.527
C3-C4	1.536
C4-C5	1.536
C5-C6	1.547
C6-Br7	1.957
C6-C8	1.505
C8=O9	1.206
C8-O10	1.345
O10-C11	1.366
C11:C12	1.372
C12:C13	1.407
C13:N14	1.329
N14:N15	1.348
C5-C16	1.542
C16-N17	1.456
N17-C18	1.460
C18-N19	1.444
N19-C20	1.466
C20-C21	1.534
C21-C22	1.530
C22-N23	1.461
N23-C2	1.462
C20-C5	1.566
N15:C11	1.349

angle	value (degrees)
C1-C2-C3	110.9
C1-C2-N23	114.4
C3-C2-N23	110.7
C2-C3-C4	112.0
C3-C4-C5	116.3
C4-C5-C6	111.8
C4-C5-C16	109.3
C4-C5-C20	113.7
C6-C5-C16	106.1
C6-C5-C20	110.6
C16-C5-C20	104.8
C5-C6-Br7	113.1
C5-C6-C8	117.0
Br7-C6-C8	107.8